Computed enthalpies of isomers (isolated molecules, 298.15 K, machine-learned potential, ±0.5 kcal/mol)

**C6H3BrN2**

isomer	enthalpy above the lowest of these (kcal/mol)
N#Cc1ccnc(Br)c1	0.0
BrC#Cc1ccncn1	42.0

**C10H12FNO2**

isomer	enthalpy above the lowest of these (kcal/mol)
O=C(COc1ccccc1)NCCF	0.0
COc1ccc(CNC(=O)CF)cc1	1.9